Calculated tautomeric equilibria (gas phase, 298.15 K, ±0.4 kcal/mol)

tautomer A,tautomer B,ΔH (A to B) (kcal/mol),ΔG (A to B) (kcal/mol)
NCCNC(=O)OCN,NCCN=C(O)OCN,17.8,19.5
CSN1CC(N)CC1=O,CSN1CC(N)C=C1O,21.7,22.1
C=Cc1cnc(S)cn1,CC=C1C=NC(=S)C=N1,14.5,14.4
C=Cc1cnc(S)cn1,C=Cc1c[nH]c(=S)cn1,2.2,2.8
CCCC(CN)C(N)=O,CCCC(CN)C(=N)O,11.0,11.5
CCCC(CN)C(N)=O,CCCC(CN)=C(N)O,20.6,20.5
O=CCOC[N+](=O)[O-],[O-][N+](O)=COC=CO,21.3,20.9
O=CCOC[N+](=O)[O-],O=[N+]([O-])COC=CO,6.3,6.2
O=CCOC[N+](=O)[O-],O=CCOC=[N+]([O-])O,13.5,13.3
CSC=C[N+](=O)[O-],CSC=C=[N+]([O-])O,36.6,35.7